Computed reaction enthalpies from bond strengths (gas phase, 298.15 K, bond dissociation enthalpies in kJ/mol, ±2 kJ/mol)

CC(=O)OC1=CC(=O)C=CC1=O + hydrogen fluoride (F) -> CC(=O)F + O=C1C=CC(=O)C(O)=C1
Broken: C-O in CC(=O)OC1=CC(=O)C=CC1=O 331.8, F-H in hydrogen fluoride (F) 570.3
Formed: C-F in CC(=O)F 509.2, O-H in O=C1C=CC(=O)C(O)=C1 405.0
ΔH = 902.1 - 914.2 = -12.1 kJ/mol

C#Cc1cc2ccc(Br)cc2o1 + hydrogen fluoride (F) -> fluoroacetylene (C#CF) + Brc1ccc2ccoc2c1
Broken: C-C in C#Cc1cc2ccc(Br)cc2o1 612.3, F-H in hydrogen fluoride (F) 570.3
Formed: C-F in fluoroacetylene (C#CF) 542.4, C-H in Brc1ccc2ccoc2c1 501.2
ΔH = 1182.6 - 1043.6 = 139.0 kJ/mol